Bond dissociation enthalpy by substituent, computed (gas phase, 298.15 K, machine-learned potential, ±2 kJ/mol):

{"substituent": "tert-butyl", "molecule": "CC(C)(C)c1nccc(C(F)(F)F)n1", "product": "CC(C)(C)c1n[c]cc(C(F)(F)F)n1 + [H]", "bond_dissociation_enthalpy_kj_per_mol": 446}
{"substituent": "ethyl", "molecule": "CCc1nccc(C(F)(F)F)n1", "product": "CCc1n[c]cc(C(F)(F)F)n1 + [H]", "bond_dissociation_enthalpy_kj_per_mol": 447}
{"substituent": "methyl", "molecule": "Cc1nccc(C(F)(F)F)n1", "product": "Cc1n[c]cc(C(F)(F)F)n1 + [H]", "bond_dissociation_enthalpy_kj_per_mol": 447}
{"substituent": "2-thienyl", "molecule": "FC(F)(F)c1ccnc(-c2cccs2)n1", "product": "FC(F)(F)c1c[c]nc(-c2cccs2)n1 + [H]", "bond_dissociation_enthalpy_kj_per_mol": 448}
{"substituent": "formyl", "molecule": "O=Cc1nccc(C(F)(F)F)n1", "product": "O=Cc1n[c]cc(C(F)(F)F)n1 + [H]", "bond_dissociation_enthalpy_kj_per_mol": 450}
{"substituent": "H", "molecule": "FC(F)(F)c1ccncn1", "product": "FC(F)(F)c1c[c]ncn1 + [H]", "bond_dissociation_enthalpy_kj_per_mol": 450}
{"substituent": "hydroxymethyl", "molecule": "OCc1nccc(C(F)(F)F)n1", "product": "OCc1n[c]cc(C(F)(F)F)n1 + [H]", "bond_dissociation_enthalpy_kj_per_mol": 450}
{"substituent": "ethynyl", "molecule": "C#Cc1nccc(C(F)(F)F)n1", "product": "C#Cc1n[c]cc(C(F)(F)F)n1 + [H]", "bond_dissociation_enthalpy_kj_per_mol": 450}
{"substituent": "bromo", "molecule": "FC(F)(F)c1ccnc(Br)n1", "product": "FC(F)(F)c1c[c]nc(Br)n1 + [H]", "bond_dissociation_enthalpy_kj_per_mol": 453}
{"substituent": "trifluoromethoxy", "molecule": "FC(F)(F)Oc1nccc(C(F)(F)F)n1", "product": "FC(F)(F)Oc1n[c]cc(C(F)(F)F)n1 + [H]", "bond_dissociation_enthalpy_kj_per_mol": 454}

{"substituent": "4-chlorophenyl", "molecule": "CC#CCSSCc1ccc(Cl)cc1", "product": "CC#CCSS[CH]c1ccc(Cl)cc1 + [H]", "bond_dissociation_enthalpy_kj_per_mol": 361}
{"substituent": "nitro", "molecule": "CC#CCSSC[N+](=O)[O-]", "product": "CC#CCSS[CH][N+](=O)[O-] + [H]", "bond_dissociation_enthalpy_kj_per_mol": 377}
{"substituent": "bromo", "molecule": "CC#CCSSCBr", "product": "CC#CCSS[CH]Br + [H]", "bond_dissociation_enthalpy_kj_per_mol": 394}
{"substituent": "methylsulfonyl", "molecule": "CC#CCSSCS(C)(=O)=O", "product": "CC#CCSS[CH]S(C)(=O)=O + [H]", "bond_dissociation_enthalpy_kj_per_mol": 395}
{"substituent": "methyl", "molecule": "CC#CCSSCC", "product": "CC#CCSS[CH]C + [H]", "bond_dissociation_enthalpy_kj_per_mol": 396}
{"substituent": "H", "molecule": "CC#CCSSC", "product": "[CH2]SSCC#CC + [H]", "bond_dissociation_enthalpy_kj_per_mol": 401}

{"substituent": "tert-butyl", "molecule": "CC(C)(C)CCc1cccc(S)c1", "product": "CC(C)(C)C[CH]c1cccc(S)c1 + [H]", "bond_dissociation_enthalpy_kj_per_mol": 364}
{"substituent": "benzyl", "molecule": "Sc1cccc(CCCc2ccccc2)c1", "product": "Sc1cccc([CH]CCc2ccccc2)c1 + [H]", "bond_dissociation_enthalpy_kj_per_mol": 364}
{"substituent": "bromo", "molecule": "Sc1cccc(CCBr)c1", "product": "Sc1cccc([CH]CBr)c1 + [H]", "bond_dissociation_enthalpy_kj_per_mol": 364}
{"substituent": "methylthio", "molecule": "CSCCc1cccc(S)c1", "product": "CSC[CH]c1cccc(S)c1 + [H]", "bond_dissociation_enthalpy_kj_per_mol": 366}
{"substituent": "H", "molecule": "CCc1cccc(S)c1", "product": "C[CH]c1cccc(S)c1 + [H]", "bond_dissociation_enthalpy_kj_per_mol": 366}
{"substituent": "isopropyl", "molecule": "CC(C)CCc1cccc(S)c1", "product": "CC(C)C[CH]c1cccc(S)c1 + [H]", "bond_dissociation_enthalpy_kj_per_mol": 367}
{"substituent": "hydroxymethyl", "molecule": "OCCCc1cccc(S)c1", "product": "OCC[CH]c1cccc(S)c1 + [H]", "bond_dissociation_enthalpy_kj_per_mol": 367}
{"substituent": "dimethylamino", "molecule": "CN(C)CCc1cccc(S)c1", "product": "CN(C)C[CH]c1cccc(S)c1 + [H]", "bond_dissociation_enthalpy_kj_per_mol": 367}
{"substituent": "ethyl", "molecule": "CCCCc1cccc(S)c1", "product": "CCC[CH]c1cccc(S)c1 + [H]", "bond_dissociation_enthalpy_kj_per_mol": 368}
{"substituent": "mercapto", "molecule": "SCCc1cccc(S)c1", "product": "SC[CH]c1cccc(S)c1 + [H]", "bond_dissociation_enthalpy_kj_per_mol": 369}
{"substituent": "vinyl", "molecule": "C=CCCc1cccc(S)c1", "product": "C=CC[CH]c1cccc(S)c1 + [H]", "bond_dissociation_enthalpy_kj_per_mol": 369}
{"substituent": "methyl", "molecule": "CCCc1cccc(S)c1", "product": "CC[CH]c1cccc(S)c1 + [H]", "bond_dissociation_enthalpy_kj_per_mol": 370}
{"substituent": "methylsulfonyl", "molecule": "CS(=O)(=O)CCc1cccc(S)c1", "product": "CS(=O)(=O)C[CH]c1cccc(S)c1 + [H]", "bond_dissociation_enthalpy_kj_per_mol": 370}
{"substituent": "cyclopropyl", "molecule": "Sc1cccc(CCC2CC2)c1", "product": "Sc1cccc([CH]CC2CC2)c1 + [H]", "bond_dissociation_enthalpy_kj_per_mol": 370}
{"substituent": "chloro", "molecule": "Sc1cccc(CCCl)c1", "product": "Sc1cccc([CH]CCl)c1 + [H]", "bond_dissociation_enthalpy_kj_per_mol": 370}
{"substituent": "acetamido", "molecule": "CC(=O)NCCc1cccc(S)c1", "product": "CC(=O)NC[CH]c1cccc(S)c1 + [H]", "bond_dissociation_enthalpy_kj_per_mol": 370}
{"substituent": "aminomethyl", "molecule": "NCCCc1cccc(S)c1", "product": "NCC[CH]c1cccc(S)c1 + [H]", "bond_dissociation_enthalpy_kj_per_mol": 371}
{"substituent": "carbamoyl", "molecule": "NC(=O)CCc1cccc(S)c1", "product": "NC(=O)C[CH]c1cccc(S)c1 + [H]", "bond_dissociation_enthalpy_kj_per_mol": 371}
{"substituent": "acetyl", "molecule": "CC(=O)CCc1cccc(S)c1", "product": "CC(=O)C[CH]c1cccc(S)c1 + [H]", "bond_dissociation_enthalpy_kj_per_mol": 372}
{"substituent": "methoxycarbonyl", "molecule": "COC(=O)CCc1cccc(S)c1", "product": "COC(=O)C[CH]c1cccc(S)c1 + [H]", "bond_dissociation_enthalpy_kj_per_mol": 372}
{"substituent": "formyl", "molecule": "O=CCCc1cccc(S)c1", "product": "O=CC[CH]c1cccc(S)c1 + [H]", "bond_dissociation_enthalpy_kj_per_mol": 372}
{"substituent": "trifluoromethyl", "molecule": "FC(F)(F)CCc1cccc(S)c1", "product": "FC(F)(F)C[CH]c1cccc(S)c1 + [H]", "bond_dissociation_enthalpy_kj_per_mol": 373}
{"substituent": "acetoxy", "molecule": "CC(=O)OCCc1cccc(S)c1", "product": "CC(=O)OC[CH]c1cccc(S)c1 + [H]", "bond_dissociation_enthalpy_kj_per_mol": 373}
{"substituent": "carboxy", "molecule": "O=C(O)CCc1cccc(S)c1", "product": "O=C(O)C[CH]c1cccc(S)c1 + [H]", "bond_dissociation_enthalpy_kj_per_mol": 373}
{"substituent": "methoxy", "molecule": "COCCc1cccc(S)c1", "product": "COC[CH]c1cccc(S)c1 + [H]", "bond_dissociation_enthalpy_kj_per_mol": 374}
{"substituent": "amino", "molecule": "NCCc1cccc(S)c1", "product": "NC[CH]c1cccc(S)c1 + [H]", "bond_dissociation_enthalpy_kj_per_mol": 375}
{"substituent": "phenyl", "molecule": "Sc1cccc(CCc2ccccc2)c1", "product": "Sc1cccc([CH]Cc2ccccc2)c1 + [H]", "bond_dissociation_enthalpy_kj_per_mol": 375}
{"substituent": "nitro", "molecule": "O=[N+]([O-])CCc1cccc(S)c1", "product": "O=[N+]([O-])C[CH]c1cccc(S)c1 + [H]", "bond_dissociation_enthalpy_kj_per_mol": 375}
{"substituent": "fluoro", "molecule": "FCCc1cccc(S)c1", "product": "FC[CH]c1cccc(S)c1 + [H]", "bond_dissociation_enthalpy_kj_per_mol": 375}
{"substituent": "hydroxy", "molecule": "OCCc1cccc(S)c1", "product": "OC[CH]c1cccc(S)c1 + [H]", "bond_dissociation_enthalpy_kj_per_mol": 376}
{"substituent": "ethynyl", "molecule": "C#CCCc1cccc(S)c1", "product": "C#CC[CH]c1cccc(S)c1 + [H]", "bond_dissociation_enthalpy_kj_per_mol": 376}
{"substituent": "cyano", "molecule": "N#CCCc1cccc(S)c1", "product": "N#CC[CH]c1cccc(S)c1 + [H]", "bond_dissociation_enthalpy_kj_per_mol": 377}